Computed bond strengths (gas phase, 298.15 K, machine-learned potential, ±3 kJ/mol):

**NS(=O)(=O)C1CCC(CCC(F)(F)F)O1**

bond	radicals formed	bond dissociation enthalpy (kJ/mol)
C-F	NS(=O)(=O)C1CCC(CC[C](F)F)O1 + [F] (fluorine atom)	535
N-H	[NH]S(=O)(=O)C1CCC(CCC(F)(F)F)O1 + [H] (hydrogen atom)	449
C-H	NS(=O)(=O)C1CCC(C[CH]C(F)(F)F)O1 + [H] (hydrogen atom)	428
C-C	[CH2]CC1CCC(S(N)(=O)=O)O1 + F[C](F)F	426
C-H	NS(=O)(=O)C1C[CH]C(CCC(F)(F)F)O1 + [H] (hydrogen atom)	416
C-H	NS(=O)(=O)C1[CH]CC(CCC(F)(F)F)O1 + [H] (hydrogen atom)	414
C-H	NS(=O)(=O)C1CCC([CH]CC(F)(F)F)O1 + [H] (hydrogen atom)	413
C-H	NS(=O)(=O)[C]1CCC(CCC(F)(F)F)O1 + [H] (hydrogen atom)	401
C-H	NS(=O)(=O)C1CC[C](CCC(F)(F)F)O1 + [H] (hydrogen atom)	396
C-C	[CH2]C1CCC(S(N)(=O)=O)O1 + [CH2]C(F)(F)F	393
C-C	NS(=O)(=O)C1CC[CH]O1 + [CH2]CC(F)(F)F	372
N-S	[NH2] (amino radical) + O=[S](=O)C1CCC(CCC(F)(F)F)O1	318
C-S	N[S](=O)=O + FC(F)(F)CCC1CC[CH]O1	296

**NS(=O)(=O)C1CCC(NCc2cocn2)NC1**

bond	radicals formed	bond dissociation enthalpy (kJ/mol)
C-H	NS(=O)(=O)C1CCC(NCc2[c]ocn2)NC1 + [H] (hydrogen atom)	510
C-H	NS(=O)(=O)C1CCC(NCc2co[c]n2)NC1 + [H] (hydrogen atom)	496
N-H	[NH]S(=O)(=O)C1CCC(NCc2cocn2)NC1 + [H] (hydrogen atom)	444
C-C	[CH2]NC1CCC(S(N)(=O)=O)CN1 + [c]1cocn1	436
C-H	NS(=O)(=O)C1C[CH]C(NCc2cocn2)NC1 + [H] (hydrogen atom)	421
C-H	NS(=O)(=O)C1[CH]CC(NCc2cocn2)NC1 + [H] (hydrogen atom)	419
C-H	NS(=O)(=O)[C]1CCC(NCc2cocn2)NC1 + [H] (hydrogen atom)	413
N-H	NS(=O)(=O)C1CCC([N]Cc2cocn2)NC1 + [H] (hydrogen atom)	411
N-H	NS(=O)(=O)C1CCC(NCc2cocn2)[N]C1 + [H] (hydrogen atom)	406
C-H	NS(=O)(=O)C1[CH]NC(NCc2cocn2)CC1 + [H] (hydrogen atom)	386
C-H	NS(=O)(=O)C1CC[C](NCc2cocn2)NC1 + [H] (hydrogen atom)	384
C-H	NS(=O)(=O)C1CCC(N[CH]c2cocn2)NC1 + [H] (hydrogen atom)	345
C-N	NS(=O)(=O)C1CC[CH]NC1 + [NH]Cc1cocn1	342
N-S	[NH2] (amino radical) + O=[S](=O)C1CCC(NCc2cocn2)NC1	322
C-S	N[S](=O)=O + [CH]1CCC(NCc2cocn2)NC1	317
C-N	[NH]C1CCC(S(N)(=O)=O)CN1 + [CH2]c1cocn1	313

**NS(=O)(=O)C1CCC(O)CCN1**

bond	radicals formed	bond dissociation enthalpy (kJ/mol)
N-H	[NH]S(=O)(=O)C1CCC(O)CCN1 + [H] (hydrogen atom)	444
O-H	NS(=O)(=O)C1CCC([O])CCN1 + [H] (hydrogen atom)	444
C-H	NS(=O)(=O)C1CCC(O)[CH]CN1 + [H] (hydrogen atom)	421
C-H	NS(=O)(=O)C1C[CH]C(O)CCN1 + [H] (hydrogen atom)	414
C-H	NS(=O)(=O)C1[CH]CC(O)CCN1 + [H] (hydrogen atom)	409
N-H	NS(=O)(=O)C1CCC(O)CC[N]1 + [H] (hydrogen atom)	408
C-O	NS(=O)(=O)C1CC[CH]CCN1 + [OH] (hydroxyl radical)	399
C-H	NS(=O)(=O)C1CCC(O)C[CH]N1 + [H] (hydrogen atom)	394
C-H	NS(=O)(=O)C1CC[C](O)CCN1 + [H] (hydrogen atom)	393
C-H	NS(=O)(=O)[C]1CCC(O)CCN1 + [H] (hydrogen atom)	360
N-S	[NH2] (amino radical) + O=[S](=O)C1CCC(O)CCN1	294
C-S	N[S](=O)=O + OC1CC[CH]NCC1	286